## Conformers of O=C(C1CCCCC1)[C@@H]1CCO[C@@H]2CCCCC[C@]23CCCC[C@H]13, calculated (gas phase, atoms numbered as in the SMILES, hydrogens last, ±0.4 kJ/mol)

conformer: shape | ΔE (kJ/mol)
1: O1-C2-C3-C4 16°; O1-C2-C9-C10 37°; C2 on C3 axial; C18 on C19 equatorial; C13 on C19 axial; C9 on C24 equatorial | 0.00
2: O1-C2-C3-C4 -26°; O1-C2-C9-C10 90°; C2 on C3 equatorial; C18 on C19 equatorial; C13 on C19 axial; C9 on C24 equatorial | 1.91
3: O1-C2-C3-C4 139°; O1-C2-C9-C10 118°; C2 on C3 axial; C18 on C19 equatorial; C13 on C19 axial; C9 on C24 equatorial | 2.55
4: O1-C2-C3-C4 125°; O1-C2-C9-C10 52°; C2 on C3 equatorial; C18 on C19 equatorial; C13 on C19 axial; C9 on C24 equatorial | 4.66